**Enthalpies of isomers (calculated, gas phase, 298.15 K, ±3 kJ/mol)**

**C10H21N5O2Si**

isomer: ΔH relative to the lowest isomer listed (kJ/mol)
- CC(C)[C@@H](NO)O[C@@H](N)[Si](C)(C)c1ncncn1: 75.9
- CC(=O)N[C@@H](Nc1nnno1)[Si](C)(C)CC(C)C: 0.0
- CC(C)(CNN)[C@@H](/C=N\O)[Si](C)(C)c1ncon1: 243.1

**C6H7NO3S**

- N#CCCC(=O)SCC(=O)O: 1.0
- N#CCSC(=O)CCC(=O)O: 0.0
- N#CCOC(=S)CCC(=O)O: 70.0
- N#CCCOC(=S)CC(=O)O: 56.7
- CC(=O)OCSC(=O)CC#N: 47.3

**C12H17N3OS**

- C(#Cc1nncs1)CN[C@@H]1CCCCCOC1: 76.3
- N#C[C@@H]1CN[C@@]2(S[C@@]34C[C@@H]3COCN4)C[C@H]2C1: 0.0